## Bond dissociation enthalpies of CC(=O)ONCC1CC1, calculated (isolated molecules, 298.15 K, machine-learned potential, ±0.02 eV)

bond  radicals formed           bond dissociation enthalpy (eV)
N-O   CC([O])=O + [NH]CC1CC1    2.478
C-O   C[C]=O + [O]NCC1CC1       3.006
C-N   CC(=O)O[NH] + [CH2]C1CC1  3.169
N-H   CC(=O)O[N]CC1CC1 + [H]    3.822
C-C   [CH3] + O=[C]ONCC1CC1     4.089
C-H   CC(=O)ON[CH]C1CC1 + [H]   4.114
C-C   [CH2]NOC(C)=O + [CH]1CC1  4.138
C-H   [CH2]C(=O)ONCC1CC1 + [H]  4.317
C-H   CC(=O)ONC[C]1CC1 + [H]    4.649
C-H   CC(=O)ONCC1[CH]C1 + [H]   4.723